**Calculated geometry and vibrations (gas phase, Å, at the energy minimum)**

O=C/C=C\Cl, C3H3ClO

8
O=C/C=C\Cl
C -0.51 0.31 1.13
Cl 2.11 -0.81 -0.25
O -1.50 0.73 1.68
C -0.43 0.13 -0.33
H -1.32 0.40 -0.89
C 0.63 -0.34 -0.99
H 0.64 -0.45 -2.06
H 0.39 0.03 1.71

Vibrational wavenumbers, cm⁻¹: 127, 178, 349, 421, 644, 748, 764, 967, 1015, 1102, 1209, 1355, 1422, 1639, 1740, 2998, 3195, 3224
Zero-point energy: 138 kJ/mol
Entropy at 298.15 K (vibrations below 60 cm^-1 counted as 60): 311.4 J/(mol K)
Rotational constants (GHz): 13.132, 1.980, 1.721

O=C/C=C\O, C3H4O2

9
O=C/C=C\O
H 2.05 0.99 0.16
H 0.19 0.55 1.76
C -1.04 -0.40 0.32
H -1.86 -0.61 0.99
C 1.15 0.48 -0.21
H -0.44 -0.57 -1.43
C 0.09 0.23 0.73
O 1.10 0.15 -1.40
O -1.25 -0.82 -0.92

Vibrational wavenumbers, cm⁻¹: 268, 285, 394, 508, 781, 895, 913, 996, 1013, 1046, 1111, 1284, 1408, 1413, 1481, 1638, 1704, 3007, 3189, 3237, 3285
Zero-point energy: 179 kJ/mol
Entropy at 298.15 K (vibrations below 60 cm^-1 counted as 60): 290.5 J/(mol K)
Rotational constants (GHz): 9.927, 5.160, 3.395

O=C/C=C/OS(=O)(=O)O, C3H4O5S

13
O=C/C=C/OS(=O)(=O)O
C 0.37 -0.67 -1.46
H -0.83 -0.90 2.95
O 1.23 0.41 3.05
H -0.88 0.56 -2.75
S 0.25 0.66 2.07
C 0.15 0.13 -0.42
O -0.16 1.95 1.68
H -0.46 1.02 -0.46
H 1.00 -1.55 -1.39
C -0.26 -0.35 -2.74
O -1.06 -0.12 2.43
O -0.13 -1.02 -3.74
O 0.76 -0.13 0.79

Vibrational wavenumbers, cm⁻¹: 44, 63, 107, 141, 264, 294, 320, 335, 410, 447, 519, 554, 576, 630, 834, 849, 889, 969, 1013, 1135, 1154, 1178, 1248, 1261, 1344, 1428, 1499, 1696, 1756, 2938, 3207, 3218, 3781
Zero-point energy: 216 kJ/mol
Entropy at 298.15 K (vibrations below 60 cm^-1 counted as 60): 401.8 J/(mol K)
Rotational constants (GHz): 4.526, 0.591, 0.583

O=C/C=C\OS(=O)(=O)O, C3H4O5S

13
O=C/C=C\OS(=O)(=O)O
S 0.86 0.36 1.74
H -1.14 0.45 1.09
C -0.12 -0.15 -1.58
H 0.04 0.14 -2.61
O -0.49 1.08 1.50
O 1.89 1.30 1.53
C 0.93 -0.17 -0.76
O -1.96 -0.47 -0.07
C -1.48 -0.56 -1.19
O 0.82 -0.47 2.88
H -2.10 -0.97 -2.00
H 1.92 0.15 -1.05
O 0.84 -0.69 0.51

Vibrational wavenumbers, cm⁻¹: 67, 134, 169, 210, 218, 342, 393, 405, 468, 529, 555, 582, 716, 748, 807, 893, 915, 944, 971, 1033, 1092, 1246, 1259, 1345, 1413, 1444, 1476, 1659, 1735, 3014, 3199, 3217, 3253
Zero-point energy: 218 kJ/mol
Entropy at 298.15 K (vibrations below 60 cm^-1 counted as 60): 379.1 J/(mol K)
Rotational constants (GHz): 2.887, 1.134, 0.977

O=C/C=C/O[N+](=O)[O-], C3H3NO4

11
O=C/C=C/O[N+](=O)[O-]
N -1.38 1.13 1.75
H 0.68 0.86 -1.72
O -1.36 0.09 2.33
C 0.60 0.01 -1.06
O -0.68 1.21 0.47
H 1.12 -2.09 -0.73
O -1.89 2.18 2.01
C -0.07 0.04 0.09
O 1.88 -1.39 -2.47
C 1.25 -1.25 -1.45
H -0.17 -0.79 0.77

Vibrational wavenumbers, cm⁻¹: 58, 79, 118, 150, 324, 347, 348, 536, 641, 710, 746, 825, 838, 968, 1013, 1145, 1154, 1263, 1302, 1344, 1426, 1683, 1753, 1757, 2928, 3217, 3224
Zero-point energy: 179 kJ/mol
Entropy at 298.15 K (vibrations below 60 cm^-1 counted as 60): 371.2 J/(mol K)
Rotational constants (GHz): 9.978, 0.793, 0.734